## Calculated enthalpies of homolysis (gas phase, 298.15 K, some bonds left out, ±0.02 eV)

### CCCC(N)c1ccc(F)cc1

| bond | radicals formed | enthalpy of homolysis (eV) |
| --- | --- | --- |
| C-C | [CH2]CC + N[CH]c1ccc(F)cc1 | 3.120 |
| C-N | CCC[CH]c1ccc(F)cc1 + [NH2] | 3.273 |
| C-H | CCC[C](N)c1ccc(F)cc1 + [H] | 3.546 |
| C-C | [CH3] + [CH2]CC(N)c1ccc(F)cc1 | 3.870 |
| C-C | [CH2]C + [CH2]C(N)c1ccc(F)cc1 | 3.886 |
| C-C | CCC[CH]N + Fc1cc[c]cc1 | 4.223 |
| C-H | C[CH]CC(N)c1ccc(F)cc1 + [H] | 4.264 |
| C-H | CC[CH]C(N)c1ccc(F)cc1 + [H] | 4.313 |
| C-H | [CH2]CCC(N)c1ccc(F)cc1 + [H] | 4.386 |
| N-H | CCCC([NH])c1ccc(F)cc1 + [H] | 4.387 |
| C-H | CCCC(N)c1[c]cc(F)cc1 + [H] | 4.893 |
| C-H | CCCC(N)c1c[c]c(F)cc1 + [H] | 4.990 |
| C-F | CCCC(N)c1cc[c]cc1 + [F] | 5.494 |

### CC(C)CBC(=O)O

| bond | radicals formed | enthalpy of homolysis (eV) |
| --- | --- | --- |
| C-C | C[CH]C + [CH2]BC(=O)O | 3.453 |
| C-O | CC(C)CB[C]=O + [OH] | 3.548 |
| C-H | CC(C)[CH]BC(=O)O + [H] | 3.892 |
| C-B | [BH]CC(C)C + O=[C]O | 4.346 |
| B-H | CC(C)C[B]C(=O)O + [H] | 4.424 |
| C-H | [CH2]C(C)CBC(=O)O + [H] | 4.426 |
| C-B | [CH2]C(C)C + [BH]C(=O)O | 4.433 |

### C=CC=CC(=O)CO

| bond | radicals formed | enthalpy of homolysis (eV) |
| --- | --- | --- |
| C-H | C=CC=CC(=O)[CH]O + [H] | 3.454 |
| C-C | C=CC=C[C]=O + [CH2]O | 3.572 |
| C-O | [CH2]C(=O)C=CC=C + [OH] | 3.906 |
| C-H | C=[C]C=CC(=O)CO + [H] | 4.228 |
| C-C | [CH]=CC=C + O=[C]CO | 4.363 |
| C-H | C=C[C]=CC(=O)CO + [H] | 4.417 |
| O-H | C=CC=CC(=O)C[O] + [H] | 4.696 |
| C-H | [CH]=CC=CC(=O)CO + [H] | 4.865 |
| C-H | C=CC=[C]C(=O)CO + [H] | 4.868 |
| C-C | [CH]=C + [CH]=CC(=O)CO | 5.072 |

### C=CCS(=O)(=O)NC

| bond | radicals formed | enthalpy of homolysis (eV) |
| --- | --- | --- |
| C-S | [CH2]C=C + CN[S](=O)=O | 2.605 |
| N-S | C=CC[S](=O)=O + C[NH] | 3.250 |
| C-H | C=C[CH]S(=O)(=O)NC + [H] | 3.792 |
| C-N | C=CCS([NH])(=O)=O + [CH3] | 3.820 |
| C-H | [CH2]NS(=O)(=O)CC=C + [H] | 4.130 |
| N-H | C=CCS(=O)(=O)[N]C + [H] | 4.356 |
| C-C | [CH]=C + [CH2]S(=O)(=O)NC | 4.496 |
| C-H | C=[C]CS(=O)(=O)NC + [H] | 4.726 |
| C-H | [CH]=CCS(=O)(=O)NC + [H] | 4.828 |

### S=C=NCCl

| bond | radicals formed | enthalpy of homolysis (eV) |
| --- | --- | --- |
| C-N | [N]=C=S + [CH2]Cl | 3.004 |
| C-Cl | [CH2]N=C=S + [Cl] | 3.124 |
| C-H | S=C=N[CH]Cl + [H] | 3.823 |

### CCC(=O)NCS

| bond | radicals formed | enthalpy of homolysis (eV) |
| --- | --- | --- |
| C-S | [CH2]NC(=O)CC + [SH] | 3.003 |
| C-C | [CH3] + [CH2]C(=O)NCS | 3.741 |
| S-H | CCC(=O)NC[S] + [H] | 3.835 |
| C-C | [CH2]C + O=[C]NCS | 3.841 |
| C-N | CCC([NH])=O + [CH2]S | 3.904 |
| C-H | CCC(=O)N[CH]S + [H] | 3.992 |
| C-H | C[CH]C(=O)NCS + [H] | 4.042 |
| C-N | CC[C]=O + [NH]CS | 4.171 |
| C-H | [CH2]CC(=O)NCS + [H] | 4.401 |
| N-H | CCC(=O)[N]CS + [H] | 4.644 |